## Conformers of CC(=O)NC(=O)CC(=O)Cc1ccccc1, computed (gas phase, atoms numbered as in the SMILES, hydrogens last, ±0.4 kJ/mol)

conformer: shape | ΔE (kJ/mol)
- 1: C1-C2-N4-C5 -5°; C2-N4-C5-O6 10°; N4-C5-C7-C8 48°; C5-C7-C8-O9 -81°; C7-C8-C10-C11 -63°; hydrogen bond N4-H···O9 2.24 Å | 0.00
- 2: C1-C2-N4-C5 -178°; C2-N4-C5-O6 -180°; N4-C5-C7-C8 66°; C5-C7-C8-O9 21°; C7-C8-C10-C11 -42° | 2.28
- 3: C1-C2-N4-C5 175°; C2-N4-C5-O6 -179°; N4-C5-C7-C8 -66°; C5-C7-C8-O9 -22°; C7-C8-C10-C11 10° | 2.74
- 4: C1-C2-N4-C5 -173°; C2-N4-C5-O6 171°; N4-C5-C7-C8 86°; C5-C7-C8-O9 -152°; C7-C8-C10-C11 -80° | 4.92
- 5: C1-C2-N4-C5 -2°; C2-N4-C5-O6 1°; N4-C5-C7-C8 -99°; C5-C7-C8-O9 108°; C7-C8-C10-C11 -64° | 6.66